Calculated proton affinities (gas phase, 298.15 K, machine-learned potential, ±2 kJ/mol)

**CP(C)C1CCCCO1**

ion formed: atom | proton affinity (kJ/mol)
C[PH+](C)C1CCCCO1: P | 966.4
CP(C)C1CCCC[OH+]1: O | 848.7

**CP(C)C1CCCN1**

C[PH+](C)C1CCCN1: P | 981.4
CP(C)C1CCC[NH2+]1: N | 963.3

**CP(C)C1CCCNC1**

C[PH+](C)C1CCCNC1: P | 989.2
CP(C)C1CCC[NH2+]C1: N | 960.2

**CP(C)C1CCCOC1**

C[PH+](C)C1CCCOC1: P | 968.6
CP(C)C1CCC[OH+]C1: O | 835.0

**CP(C)C1CCCS1**

C[PH+](C)C1CCCS1: P | 965.3
CP(C)C1CCC[SH+]1: S | 867.7

**CP(C)C1CCNCO1**

C[PH+](C)C1CCNCO1: P | 959.7
CP(C)C1CC[NH2+]CO1: N | 924.8